Relaxed molecules: calculated positions (Å); atoms in no particular order

28
C12H10F3NO2
O -1.011 2.889 0.493
C -0.444 -2.172 -0.770
H -1.023 5.218 1.662
C 1.362 -2.008 -2.349
H -0.823 -1.162 3.195
C 1.879 -1.978 -3.753
C -0.648 0.265 1.561
N 0.019 -2.091 1.618
H -0.692 -2.276 -2.898
C 1.822 -1.885 0.010
C -1.987 4.823 1.971
F 0.926 -2.234 -4.653
F 2.404 -0.782 -4.062
F 2.855 -2.878 -3.941
H 2.517 -1.790 0.832
H -2.657 4.812 1.116
H 3.322 -1.750 -1.511
C 2.268 -1.867 -1.300
H -1.495 -2.298 -0.554
H -0.320 0.428 0.543
C -0.487 -1.054 2.166
C 0.009 -2.164 -2.084
H -2.404 5.410 2.780
O -1.833 3.499 2.496
C 0.459 -2.024 0.279
C -1.318 2.617 1.626
H -1.519 1.169 3.271
C -1.181 1.282 2.250

SMILES: COC(=O)/C=C/C=N\c1ccc(C(F)(F)F)cc1

---

23
C7H14O2
H -1.301 -1.907 -0.057
C -0.804 -0.972 0.221
H -3.064 0.064 1.421
C -3.090 0.044 0.329
H 3.718 -1.625 0.074
H -1.742 0.166 -1.327
H 0.619 -0.948 -1.464
O 3.062 1.401 -0.763
H 2.976 -0.992 -1.413
H -3.539 -0.900 0.022
C 1.706 -0.913 0.312
C -1.683 0.197 -0.234
C 0.565 -0.948 -0.378
H -1.720 2.362 -0.133
H 2.429 1.696 -0.097
H -0.729 -0.962 1.312
C 3.051 -0.864 -0.333
H -3.737 0.855 -0.005
C -1.081 1.534 0.175
H -0.970 1.582 1.260
O 3.746 0.348 -0.046
H 1.683 -0.897 1.398
H -0.098 1.681 -0.272

SMILES: CC(C)C/C=C/COO

---

12
C2H7NOS
H 0.601 -0.549 -1.810
H 1.736 0.751 0.009
C -0.194 0.149 0.039
H 0.327 -1.838 -0.617
S -1.341 -0.511 1.316
H -1.107 0.473 2.193
H -0.643 2.008 0.034
N 1.039 0.515 0.706
O -0.688 1.289 -0.603
H 1.385 -0.256 1.259
H -1.041 -1.116 -1.489
C -0.072 -0.917 -1.037

SMILES: C[C@@](N)(O)S